## Conformers, computed (gas phase, atoms numbered as in the SMILES, hydrogens last, ±0.4 kJ/mol)

### O=S(=O)(NCCc1cncnc1/N=N/C1CCCC1)[C@H]1CCNC1

| conformer | shape | energy above the lowest (kJ/mol) |
| --- | --- | --- |
| 1 | O1-S2-N4-C5 144°; S2-N4-C5-C6 -141°; N4-C5-C6-C7 -64°; C5-C6-C7-C8 -74°; N11-C12-N13-N14 128°; hydrogen bond N4-H···N14 1.97 Å | 0.00 |
| 2 | O1-S2-N4-C5 140°; S2-N4-C5-C6 168°; N4-C5-C6-C7 -58°; C5-C6-C7-C8 -86°; N11-C12-N13-N14 42° | 0.44 |
| 3 | O1-S2-N4-C5 0°; S2-N4-C5-C6 -87°; N4-C5-C6-C7 -83°; C5-C6-C7-C8 -105°; N11-C12-N13-N14 -60°; hydrogen bond N4-H···N13 2.07 Å | 7.93 |
| 4 | O1-S2-N4-C5 -13°; S2-N4-C5-C6 -161°; N4-C5-C6-C7 55°; C5-C6-C7-C8 -96°; N11-C12-N13-N14 117° | 7.98 |
| 5 | O1-S2-N4-C5 9°; S2-N4-C5-C6 147°; N4-C5-C6-C7 -63°; C5-C6-C7-C8 95°; N11-C12-N13-N14 48° | 11.71 |

### O=S(=O)(NCNc1cnn[nH]1)c1ccccc1

| conformer | shape | energy above the lowest (kJ/mol) |
| --- | --- | --- |
| 1 | O1-S2-N4-C5 26°; S2-N4-C5-N6 -72°; N4-C5-N6-C7 -67°; C5-N6-C7-C8 -19°; O1-S2-C12-C13 172°; hydrogen bond N6-H···O1 2.23 Å | 0.00 |
| 2 | O1-S2-N4-C5 -17°; S2-N4-C5-N6 -92°; N4-C5-N6-C7 76°; C5-N6-C7-C8 -157°; O1-S2-C12-C13 -9°; hydrogen bond N11-H···O1 2.20 Å | 0.72 |
| 3 | O1-S2-N4-C5 179°; S2-N4-C5-N6 133°; N4-C5-N6-C7 -63°; C5-N6-C7-C8 177°; O1-S2-C12-C13 152°; hydrogen bond N11-H···O3 1.97 Å | 1.51 |
| 4 | O1-S2-N4-C5 21°; S2-N4-C5-N6 68°; N4-C5-N6-C7 -132°; C5-N6-C7-C8 -132°; O1-S2-C12-C13 173°; hydrogen bond N11-H···O1 2.04 Å | 3.56 |
| 5 | O1-S2-N4-C5 26°; S2-N4-C5-N6 159°; N4-C5-N6-C7 -79°; C5-N6-C7-C8 -145°; O1-S2-C12-C13 -17° | 4.88 |

### O=S(=O)(NCNc1nnccc1Cl)[C@H]1CCC[C@H]2SCCC[C@@H]21

| conformer | shape | energy above the lowest (kJ/mol) |
| --- | --- | --- |
| 1 | O1-S2-N4-C5 -28°; S2-N4-C5-N6 -61°; N4-C5-N6-C7 -64°; C5-N6-C7-N8 -13°; O1-S2-C14-C15 163°; S2 on C14 equatorial; S19 on C18 equatorial; C22 on C23 equatorial; C17 on C18 equatorial; C14 on C23 equatorial | 0.00 |
| 2 | O1-S2-N4-C5 -160°; S2-N4-C5-N6 -65°; N4-C5-N6-C7 -63°; C5-N6-C7-N8 -12°; O1-S2-C14-C15 -65°; S2 on C14 equatorial; S19 on C18 equatorial; C22 on C23 equatorial; C17 on C18 equatorial; C14 on C23 equatorial | 0.05 |
| 3 | O1-S2-N4-C5 3°; S2-N4-C5-N6 -68°; N4-C5-N6-C7 -62°; C5-N6-C7-N8 -11°; O1-S2-C14-C15 177° | 20.44 |
| 4 | O1-S2-N4-C5 -49°; S2-N4-C5-N6 163°; N4-C5-N6-C7 66°; C5-N6-C7-N8 7°; O1-S2-C14-C15 159° | 29.46 |
| 5 | O1-S2-N4-C5 17°; S2-N4-C5-N6 129°; N4-C5-N6-C7 -175°; C5-N6-C7-N8 10°; O1-S2-C14-C15 -67°; S2 on C14 equatorial; S19 on C18 equatorial; C22 on C23 equatorial; C17 on C18 equatorial; C14 on C23 equatorial | 30.12 |

### O=S(=O)(NCNc1nnccc1Cl)[C@H]1CCC[C@@H]2SCCC[C@H]12

| conformer | shape | energy above the lowest (kJ/mol) |
| --- | --- | --- |
| 1 | O1-S2-N4-C5 -17°; S2-N4-C5-N6 -113°; N4-C5-N6-C7 -56°; C5-N6-C7-N8 -14°; O1-S2-C14-C15 39° | 0.00 |
| 2 | O1-S2-N4-C5 -119°; S2-N4-C5-N6 -99°; N4-C5-N6-C7 -65°; C5-N6-C7-N8 -7°; O1-S2-C14-C15 59° | 2.45 |
| 3 | O1-S2-N4-C5 177°; S2-N4-C5-N6 -169°; N4-C5-N6-C7 -67°; C5-N6-C7-N8 -6°; O1-S2-C14-C15 -73° | 6.52 |
| 4 | O1-S2-N4-C5 31°; S2-N4-C5-N6 -154°; N4-C5-N6-C7 -65°; C5-N6-C7-N8 -6°; O1-S2-C14-C15 177° | 8.42 |
| 5 | O1-S2-N4-C5 19°; S2-N4-C5-N6 168°; N4-C5-N6-C7 -72°; C5-N6-C7-N8 -12°; O1-S2-C14-C15 58° | 12.67 |